## Acidities, computed (isolated molecules, 298.15 K, machine-learned potential, ±0.6 kcal/mol)

### CC(=O)CC1C=CC(C(F)F)C=C1

ion formed	atom	deprotonation enthalpy (kcal/mol)
CC(=O)[CH-]C1C=CC(C(F)F)C=C1	C	355.8
[CH2-]C(=O)CC1C=CC(C(F)F)C=C1	C	359.1

### CC(=O)CC1C=CC(OC(F)(F)F)C=C1

ion formed	atom	deprotonation enthalpy (kcal/mol)
CC(=O)[CH-]C1C=CC(OC(F)(F)F)C=C1	C	353.4
[CH2-]C(=O)CC1C=CC(OC(F)(F)F)C=C1	C	356.9

### CC(=O)CC1C=CC(c2ccco2)C=C1

ion formed	atom	deprotonation enthalpy (kcal/mol)
CC(=O)[CH-]C1C=CC(c2ccco2)C=C1	C	359.0
[CH2-]C(=O)CC1C=CC(c2ccco2)C=C1	C	362.0

### CC(=O)NC1C=CC(Cc2ccccc2)C=C1

ion formed	atom	deprotonation enthalpy (kcal/mol)
CC(=O)[N-]C1C=CC(Cc2ccccc2)C=C1	N	358.2
[CH2-]C(=O)NC1C=CC(Cc2ccccc2)C=C1	C	375.5

### CC(=O)NC1C=CC(Cl)C=C1

ion formed	atom	deprotonation enthalpy (kcal/mol)
CC(=O)[N-]C1C=CC(Cl)C=C1	N	350.0
[CH2-]C(=O)NC1C=CC(Cl)C=C1	C	368.3

### CC(=O)NC1C=CC(N)C=C1

ion formed	atom	deprotonation enthalpy (kcal/mol)
CC(=O)[N-]C1C=CC(N)C=C1	N	354.6
[CH2-]C(=O)NC1C=CC(N)C=C1	C	371.9
CC(=O)NC1C=CC([NH-])C=C1	N	382.8

### CC(=O)NC1C=CC(P(C)C)C=C1

ion formed	atom	deprotonation enthalpy (kcal/mol)
CC(=O)[N-]C1C=CC(P(C)C)C=C1	N	353.7
[CH2-]C(=O)NC1C=CC(P(C)C)C=C1	C	371.6

### CC(=O)NC1C=CC(c2ccc(C)cc2)C=C1

ion formed	atom	deprotonation enthalpy (kcal/mol)
CC(=O)[N-]C1C=CC(c2ccc(C)cc2)C=C1	N	353.4
[CH2-]C(=O)NC1C=CC(c2ccc(C)cc2)C=C1	C	372.2

### CC(=O)NC1C=CCC=C1

ion formed	atom	deprotonation enthalpy (kcal/mol)
CC(=O)[N-]C1C=CCC=C1	N	357.1
[CH2-]C(=O)NC1C=CCC=C1	C	373.9

### CC(=O)OC1C=CC(C(N)=O)C=C1

ion formed	atom	deprotonation enthalpy (kcal/mol)
CC(=O)OC1C=CC(C([NH-])=O)C=C1	N	353.7
[CH2-]C(=O)OC1C=CC(C(N)=O)C=C1	C	358.7

### CC(=O)OC1C=CC(C)C=C1

ion formed	atom	deprotonation enthalpy (kcal/mol)
[CH2-]C(=O)OC1C=CC(C)C=C1	C	369.7

### CC(=O)OC1C=CC(OC(F)(F)F)C=C1

ion formed	atom	deprotonation enthalpy (kcal/mol)
[CH2-]C(=O)OC1C=CC(OC(F)(F)F)C=C1	C	362.4